Reaction enthalpies from bond strengths (computed, isolated molecules, 298.15 K, bond dissociation enthalpies in kJ/mol, from a machine-learned potential, ±1.9 kJ/mol)

OCCC=CBr + Cl → ClC=CBr + CCO; broken C-C in OCCC=CBr 422.6, Cl-H in Cl 431.1; formed C-Cl in ClC=CBr 387.0, C-H in CCO 426.3; ΔH 853.7 - 813.3 = 40.4 kJ/mol

CC(C)(C)C=CC#N + O → N#CC=CO + CC(C)C; broken C-C in CC(C)(C)C=CC#N 426.3, O-H in O 496.4; formed C-O in N#CC=CO 483.2, C-H in CC(C)C 404.9; ΔH 922.7 - 888.1 = 34.6 kJ/mol